Geometry (computed, isolated molecules, Å, at the energy minimum)

33
C9H17F3OS2Si
H 0.819 2.085 -3.049
H 2.212 1.789 0.980
H 1.370 -3.017 0.016
H 0.757 -3.033 -1.638
F 1.046 2.611 2.840
H -2.791 -3.304 -0.995
F -0.746 3.653 2.241
H 2.516 1.366 -1.405
C 0.477 -3.170 -0.593
H -1.140 0.433 -0.056
C 0.519 1.807 -2.041
H -0.319 2.437 -1.745
C -0.028 2.558 2.048
H -3.204 -1.592 -0.893
C 1.350 1.591 0.346
C -0.312 -0.214 -0.365
S -0.013 0.079 -2.125
S 2.354 3.686 -1.166
H -0.422 -2.083 2.337
H 0.162 -4.206 -0.461
H -1.716 -3.188 1.892
F -0.762 1.517 2.469
C -2.409 -2.294 -1.149
H -2.189 -2.174 -2.210
C -1.303 -2.196 1.704
Si -0.893 -1.999 -0.107
H 0.763 -0.109 1.510
H 1.774 -0.474 0.119
C 1.687 1.998 -1.084
H -2.042 -1.461 2.025
H 1.275 4.287 -0.652
C 0.928 0.129 0.458
O 0.281 2.484 0.750

Structure: C[Si](C)(C)[C@H]1C[C@H](OC(F)(F)F)[C@H](S)CS1